Conformers of COc1cc(OC(C)=O)on1, computed (isolated molecules, atoms numbered as in the SMILES, hydrogens last, from a machine-learned potential, ±0.1 kcal/mol):

conformer	shape	relative energy (kcal/mol)
1	C1-O2-C3-C4 -179°; C4-C5-O6-C7 0°; C5-O6-C7-C8 180°	0.00
2	C1-O2-C3-C4 -179°; C4-C5-O6-C7 2°; C5-O6-C7-C8 -179°	0.48
3	C1-O2-C3-C4 180°; C4-C5-O6-C7 -101°; C5-O6-C7-C8 -178°	1.36
4	C1-O2-C3-C4 1°; C4-C5-O6-C7 -1°; C5-O6-C7-C8 -180°	3.65
5	C1-O2-C3-C4 180°; C4-C5-O6-C7 -115°; C5-O6-C7-C8 5°	3.96